Reaction enthalpies from bond strengths (calculated, gas phase, 298.15 K, bond dissociation enthalpies in kJ/mol, machine-learned potential, ±2 kJ/mol)

C=CCNC(=O)CC1CC1 + C -> C=CCC + NC(=O)CC1CC1; broken C-N in C=CCNC(=O)CC1CC1 341.2, C-H in C 438.0; formed C-C in C=CCC 313.6, N-H in NC(=O)CC1CC1 466.7; ΔH 779.2 - 780.3 = -1.1 kJ/mol